Computed bond dissociation enthalpies (gas phase, 298.15 K, some bonds left out, from a machine-learned potential, ±0.5 kcal/mol)

**CC(C)CC(C)C(N)=O**

bond  radicals formed                              bond dissociation enthalpy (kcal/mol)
C-C   methyl radical, [CH3] + C[CH]CC(C)C(N)=O     88.3
C-C   isopropyl radical, C[CH]C + [CH2]C(C)C(N)=O  88.4
C-C   [CH2]C(C)C + C[CH]C(N)=O                     82.6
C-C   CC(C)C[CH]C(N)=O + methyl radical, [CH3]     83.0
C-C   C[CH]CC(C)C + N[C]=O                         85.8
C-N   CC(C)CC(C)[C]=O + amino radical, [NH2]       98.4
C-H   [CH2]C(C)CC(C)C(N)=O + hydrogen atom, [H]    101.6
C-H   C[C](C)CC(C)C(N)=O + hydrogen atom, [H]      96.8
C-H   CC(C)[CH]C(C)C(N)=O + hydrogen atom, [H]     99.8
C-H   C[C](CC(C)C)C(N)=O + hydrogen atom, [H]      91.1
C-H   [CH2]C(CC(C)C)C(N)=O + hydrogen atom, [H]    102.0
N-H   CC(C)CC(C)C([NH])=O + hydrogen atom, [H]     112.0

**CC(C=O)CCl**

bond  radicals formed                      bond dissociation enthalpy (kcal/mol)
C-C   methyl radical, [CH3] + O=C[CH]CCl   81.6
C-C   C[CH]CCl + formyl radical, [CH]=O    80.1
C-C   C[CH]C=O + [CH2]Cl                   77.3
C-Cl  [CH2]C(C)C=O + chlorine atom, [Cl]   84.5
C-H   [CH2]C(C=O)CCl + hydrogen atom, [H]  102.2
C-H   C[C](C=O)CCl + hydrogen atom, [H]    87.5
C-H   CC([C]=O)CCl + hydrogen atom, [H]    89.6
C-H   CC([CH]Cl)C=O + hydrogen atom, [H]   98.1

**NC(=O)c1ccc(S)s1**

bond  radicals formed                           bond dissociation enthalpy (kcal/mol)
C-C   N[C]=O + Sc1cc[c]s1                       104.5
C-S   NC(=O)c1cc[c]s1 + sulfanyl radical, [SH]  91.4
N-H   [NH]C(=O)c1ccc(S)s1 + hydrogen atom, [H]  110.7
C-H   NC(=O)c1[c]cc(S)s1 + hydrogen atom, [H]   114.2
C-H   NC(=O)c1c[c]c(S)s1 + hydrogen atom, [H]   116.5
S-H   NC(=O)c1ccc([S])s1 + hydrogen atom, [H]   74.7